# Computed heats of reaction (isolated molecules, 298.15 K, ±2 to 4 kJ/mol)

| reaction | type | reaction enthalpy (kJ/mol) | ΔG (kJ/mol) |
| --- | --- | --- | --- |
| CC(=O)c1ccc2ccc(C#N)nc2c1 + C -> C#N + CC(=O)c1ccc2ccc(C)nc2c1 | exchange of groups with methane | 15 | 11 |
| CC(=O)c1ccc2ccc(C#N)nc2c1 + CO -> COC(C)(O)c1ccc2ccc(C#N)nc2c1 | addition of methanol to the carbonyl group | -32 | 24 |
| CC(=O)c1ccc2ccc(C#N)nc2c1 + O -> CC(=O)c1ccc2ccc(C(N)=O)nc2c1 | addition of water to the C≡N bond | -104 | -56 |
| CC(=O)c1ccc2ccc(C#N)nc2c1 + O[N+](=O)[O-] -> CC(=O)c1ccc2ccc(C#N)nc2c1[N+](=O)[O-] + O | nitration of the aromatic ring with nitric acid | -80 | -73 |
| CC(=O)c1ccc2ccc(C#N)nc2c1 + O[N+](=O)[O-] -> CC(=O)c1ccc2cc([N+](=O)[O-])c(C#N)nc2c1 + O | nitration of the aromatic ring with nitric acid | -89 | -83 |
| CC(=O)c1ccc2ccc(C#N)nc2c1 + O -> CC(O)(O)c1ccc2ccc(C#N)nc2c1 | hydration of the carbonyl group | -14 | 36 |
| CC(=O)c1ccc2ccc(C#N)nc2c1 + CN -> CN=C(C)c1ccc2ccc(C#N)nc2c1 + O | imine formation with methylamine | -5 | 1 |
| CC(=O)c1ccc2ccc(C#N)nc2c1 + ClCl -> CC(=O)c1cc(Cl)c2ccc(C#N)nc2c1 + Cl | chlorination of the aromatic ring | -118 | -116 |
| c1c[nH]nn1 + O[N+](=O)[O-] -> O=[N+]([O-])c1c[nH]nn1 + O | nitration of the aromatic ring with nitric acid | -99 | -94 |
| c1c[nH]nn1 + ClCl -> Clc1c[nH]nn1 + Cl | chlorination of the aromatic ring | -107 | -105 |
| c1c[nH]nn1 + O[N+](=O)[O-] -> O=[N+]([O-])c1cnn[nH]1 + O | nitration of the aromatic ring with nitric acid | -94 | -89 |
| c1c[nH]nn1 + ClCl -> Clc1cnn[nH]1 + Cl | chlorination of the aromatic ring | -101 | -99 |
| CC(=O)c1ccc2ccc(C(=O)O)cc2n1 + NO -> CC(=NO)c1ccc2ccc(C(=O)O)cc2n1 + O | oxime formation | -49 | -42 |
| CC(=O)c1ccc2ccc(C(=O)O)cc2n1 + O[N+](=O)[O-] -> CC(=O)c1ccc2c([N+](=O)[O-])cc(C(=O)O)cc2n1 + O | nitration of the aromatic ring with nitric acid | -103 | -98 |
| CC(=O)c1ccc2ccc(C(=O)O)cc2n1 + [H][H] -> CC(O)c1ccc2ccc(C(=O)O)cc2n1 | hydrogenation of the C=O bond | -62 | -24 |
| CC(=O)c1ccc2ccc(C(=O)O)cc2n1 + CO -> COC(C)(O)c1ccc2ccc(C(=O)O)cc2n1 | addition of methanol to the carbonyl group | -40 | 17 |
| CC(=O)c1ccc2ccc(C(=O)O)cc2n1 + ClCl -> CC(=O)c1cc(Cl)c2ccc(C(=O)O)cc2n1 + Cl | chlorination of the aromatic ring | -120 | -118 |
| CC(=O)c1ccc2ccc(C(=O)O)cc2n1 + CO -> COC(=O)c1ccc2ccc(C(C)=O)nc2c1 + O | esterification with methanol | -21 | -16 |
| CC(=O)c1ccc2ccc(C(=O)O)cc2n1 + C#N -> CC(O)(C#N)c1ccc2ccc(C(=O)O)cc2n1 | addition of hydrogen cyanide to the carbonyl group | -42 | 7 |
| CC(=O)c1ccc2ccc(C(=O)O)cc2n1 -> CC(=O)c1ccc2ccccc2n1 + O=C=O | loss of carbon dioxide | -19 | -64 |
| O=C=CCC1CCC1 + [H][H] -> CCC(C)CC=C=O | opening of the four-membered ring with hydrogen | -146 | -114 |
| O=C=CCC1CCC1 + C -> C=C=O + CCC1CCC1 | exchange of groups with methane | 6 | 2 |
| O=C=CCC1CCC1 + ClCl -> O=C=CCC1CC(Cl)C1 + Cl | chlorination of a saturated carbon | -134 | -132 |
| O=C=CCC1CCC1 + ClCl -> O=C=CCC1(Cl)CCC1 + Cl | chlorination of a saturated carbon | -143 | -139 |
| O=C=CCC1CCC1 + [H][H] -> CCCCCC=C=O | opening of the four-membered ring with hydrogen | -140 | -111 |
| O=C=CCC1CCC1 + C -> CC1CCC1 + CC=C=O | exchange of groups with methane | 14 | 6 |